## Heats of reaction, calculated (gas phase, 298.15 K, ±0.6 kcal/mol)

{"reaction": "c1nc2c([nH]1)CC2 + ClCl (chlorine) → ClC1Cc2[nH]cnc21 + Cl (hydrogen chloride)", "type": "chlorination of a saturated carbon", "reaction_enthalpy_kcal_per_mol": -29.9, "gibbs_energy_of_reaction_kcal_per_mol": -29.3}
{"reaction": "c1cc2ocnc2nn1 + ClCl (chlorine) → Clc1cc2ocnc2nn1 + Cl (hydrogen chloride)", "type": "chlorination of the aromatic ring", "reaction_enthalpy_kcal_per_mol": -28.0, "gibbs_energy_of_reaction_kcal_per_mol": -27.5}